# Calculated heats of reaction (isolated molecules, 298.15 K, from a machine-learned potential, ±0.7 kcal/mol)

reaction: type; reaction enthalpy (kcal/mol)
COC1CCCC(Cl)C1 + water, O ⇌ COC1CCCC(O)C1 + hydrogen chloride, Cl: exchange of chlorine for hydroxyl; 6.1
COC1CCCC(Cl)C1 + chlorine, ClCl ⇌ COC1CC(Cl)CC(Cl)C1 + hydrogen chloride, Cl: chlorination of a saturated carbon; -30.5
COC1CCCC(Cl)C1 + chlorine, ClCl ⇌ COC1(Cl)CCCC(Cl)C1 + hydrogen chloride, Cl: chlorination of a saturated carbon; -35.2
COC1CCCC(Cl)C1 ⇌ COC1CC=CCC1 + hydrogen chloride, Cl: loss of hydrogen chloride; 16.4
COC1CCCC(OC(C)=O)C1 + chlorine, ClCl ⇌ CC(=O)OC1CCCC(OCCl)C1 + hydrogen chloride, Cl: chlorination of a saturated carbon; -32.5
COC1CCCC(OC(C)=O)C1 + water, O ⇌ acetic acid, CC(=O)O + COC1CCCC(O)C1: hydrolysis of the C(=O)-O bond; 4.2
COC1CCCC(OC(C)=O)C1 + chlorine, ClCl ⇌ COC1CC(OC(C)=O)CCC1Cl + hydrogen chloride, Cl: chlorination of a saturated carbon; -30.9
COC1CCCC(OC(C)=O)C1 + methane, C ⇌ ethane, CC + COC1CCCC(OC=O)C1: exchange of groups with methane; 9.2
COC1CCCC(OC)C1 + chlorine, ClCl ⇌ COC1CC(Cl)CC(OC)C1 + hydrogen chloride, Cl: chlorination of a saturated carbon; -31.8
COC1CCCC(OC)C1 + chlorine, ClCl ⇌ COC1CCCC(OC)C1Cl + hydrogen chloride, Cl: chlorination of a saturated carbon; -29.3
COC1CCCC(OP(=O)(OC)OC)C1 + water, O ⇌ methanol, CO + COC1CCCC(OP(=O)(O)OC)C1: hydrolysis of the phosphate; -0.5
COC1CCCC(OP(=O)(OC)OC)C1 + chlorine, ClCl ⇌ COC1CC(Cl)CC(OP(=O)(OC)OC)C1 + hydrogen chloride, Cl: chlorination of a saturated carbon; -30.7
COC1CCCC(OP(=O)(OC)OC)C1 + chlorine, ClCl ⇌ COC1CCCC(OP(=O)(OC)OCCl)C1 + hydrogen chloride, Cl: chlorination of a saturated carbon; -29.3
COC1CCCC(OP(=O)(OC)OC)C1 + water, O ⇌ COC1CCCC(O)C1 + COP(=O)(O)OC: hydrolysis of the phosphate; 3.3
COC1CCCC(P(=O)(OC)OC)C1 + chlorine, ClCl ⇌ COC1CCCC(P(=O)(OC)OCCl)C1 + hydrogen chloride, Cl: chlorination of a saturated carbon; -29.8
COC1CCCC(P(=O)(OC)OC)C1 + water, O ⇌ methanol, CO + COC1CCCC(P(=O)(O)OC)C1: hydrolysis of the phosphate; 2.3
COC1CCCC(P(=O)(OC)OC)C1 + chlorine, ClCl ⇌ COC1CCC(Cl)C(P(=O)(OC)OC)C1 + hydrogen chloride, Cl: chlorination of a saturated carbon; -31.5
COC1CCCC(S)C1 + chlorine, ClCl ⇌ COC1CCC(Cl)C(S)C1 + hydrogen chloride, Cl: chlorination of a saturated carbon; -31.9
COC1CCCC(S)C1 + chlorine, ClCl ⇌ SC1CCCC(OCCl)C1 + hydrogen chloride, Cl: chlorination of a saturated carbon; -32.5
COC1CCCC([N+](=O)[O-])C1 + 3 hydrogen, [H][H] ⇌ COC1CCCC(N)C1 + 2 water, O: reduction of the nitro group with hydrogen; -102.0
COC1CCCC([N+](=O)[O-])C1 + chlorine, ClCl ⇌ COC1(Cl)CCCC([N+](=O)[O-])C1 + hydrogen chloride, Cl: chlorination of a saturated carbon; -34.5
COC1CCCC([N+](=O)[O-])C1 + chlorine, ClCl ⇌ COC1CC(Cl)CC([N+](=O)[O-])C1 + hydrogen chloride, Cl: chlorination of a saturated carbon; -30.4
COOC1CCCC(CN)C1 + methane, C ⇌ methylamine, CN + COOC1CCCC(C)C1: exchange of groups with methane; 4.2
COOC1CCCC(CN)C1 + chlorine, ClCl ⇌ COOC1CCCC(CN)C1Cl + hydrogen chloride, Cl: chlorination of a saturated carbon; -30.6
COOC1CCCC(CN)C1 + hydrogen, [H][H] ⇌ methanol, CO + NCC1CCCC(O)C1: reduction of the peroxide with hydrogen; -67.4
COOC1CCCC(CN)C1 + chlorine, ClCl ⇌ COOC1CCCC(Cl)(CN)C1 + hydrogen chloride, Cl: chlorination of a saturated carbon; -34.4